**Vibrations, computed (gas phase, harmonic)**

COC(=O)n1ncnc1S(N)(=O)=O, C4H6N4O4S

Harmonic vibrations (cm^-1): 41, 97, 106, 129, 149, 164, 181, 223, 292, 308, 335, 353, 388, 473, 490, 522, 555, 587, 657, 671, 720, 784, 844, 907, 916, 966, 995, 1094, 1109, 1182, 1188, 1205, 1224, 1254, 1302, 1326, 1394, 1450, 1458, 1491, 1500, 1506, 1542, 1584, 1814, 3076, 3165, 3200, 3278, 3519, 3654
Zero-point energy: 343 kJ/mol
Entropy at 298.15 K (vibrations below 60 cm^-1 counted as 60): 453.8 J/(mol K)
Rotational constants (GHz): 1.178, 0.625, 0.452

COC(=O)[C@@](SC)(C(=O)N(C)c1nnns1)[C@H](O)[C@@H]1COCN1, C11H17N5O5S2

Harmonic vibrations (cm^-1): 31, 46, 57, 59, 66, 73, 93, 112, 117, 119, 134, 157, 166, 175, 185, 191, 207, 222, 230, 236, 246, 281, 302, 317, 329, 352, 356, 363, 412, 420, 436, 559, 590, 597, 620, 645, 653, 669, 689, 715, 729, 734, 739, 753, 785, 808, 845, 870, 926, 944, 949, 966, 979, 988, 999, 1018, 1043, 1072, 1078, 1084, 1093, 1128, 1135, 1150, 1159, 1169, 1184, 1192, 1220, 1236, 1279, 1285, 1289, 1298, 1311, 1355, 1357, 1364, 1373, 1390, 1401, 1421, 1444, 1456, 1468, 1478, 1481, 1488, 1490, 1496, 1505, 1509, 1514, 1526, 1533, 1683, 1776, 2988, 3026, 3045, 3051, 3068, 3070, 3088, 3125, 3138, 3141, 3153, 3162, 3180, 3190, 3194, 3547, 3751
Zero-point energy: 808 kJ/mol
Entropy at 298.15 K (vibrations below 60 cm^-1 counted as 60): 674.2 J/(mol K)
Rotational constants (GHz): 0.424, 0.144, 0.128

COC(=O)[C@@](SC)(C(=O)N(C)c1nnns1)[C@H](O)[C@H]1COCN1, C11H17N5O5S2

Harmonic vibrations (cm^-1): 29, 39, 48, 54, 74, 82, 92, 110, 129, 132, 145, 157, 169, 174, 184, 191, 207, 216, 230, 234, 254, 267, 310, 317, 338, 354, 363, 408, 417, 420, 433, 501, 568, 594, 601, 626, 647, 669, 698, 709, 728, 733, 738, 747, 782, 807, 889, 891, 933, 948, 951, 971, 982, 996, 999, 1014, 1066, 1077, 1078, 1084, 1107, 1117, 1132, 1148, 1160, 1169, 1177, 1181, 1218, 1222, 1276, 1284, 1286, 1301, 1318, 1351, 1355, 1357, 1363, 1380, 1393, 1403, 1441, 1457, 1471, 1472, 1481, 1489, 1494, 1499, 1506, 1512, 1520, 1526, 1534, 1683, 1782, 3011, 3017, 3039, 3051, 3066, 3071, 3101, 3136, 3139, 3144, 3152, 3164, 3178, 3185, 3197, 3527, 3758
Zero-point energy: 808 kJ/mol
Entropy at 298.15 K (vibrations below 60 cm^-1 counted as 60): 670.0 J/(mol K)
Rotational constants (GHz): 0.421, 0.145, 0.135

C=Cc1cc(C(=O)OC)[nH]n1, C7H8N2O2

Harmonic vibrations (cm^-1): 64, 96, 100, 103, 152, 188, 215, 309, 320, 372, 481, 510, 572, 596, 676, 684, 759, 788, 820, 844, 926, 982, 994, 1019, 1037, 1057, 1150, 1186, 1197, 1222, 1258, 1310, 1346, 1396, 1453, 1481, 1493, 1497, 1508, 1513, 1598, 1691, 1776, 3068, 3152, 3154, 3185, 3185, 3248, 3279, 3661
Zero-point energy: 387 kJ/mol
Entropy at 298.15 K (vibrations below 60 cm^-1 counted as 60): 424.4 J/(mol K)
Rotational constants (GHz): 2.781, 0.595, 0.492

C[Si](C)(C)C(=O)/C=C/[C@@H](O)Cc1ccccc1, C14H20O2Si

Harmonic vibrations (cm^-1): 16, 23, 33, 53, 84, 86, 102, 125, 141, 148, 150, 157, 170, 189, 208, 214, 239, 251, 316, 329, 350, 377, 412, 419, 455, 507, 558, 596, 608, 629, 641, 685, 702, 706, 712, 716, 760, 770, 777, 840, 855, 862, 869, 872, 874, 879, 933, 988, 995, 1006, 1017, 1019, 1038, 1050, 1100, 1141, 1168, 1177, 1199, 1202, 1234, 1257, 1272, 1291, 1292, 1299, 1316, 1325, 1342, 1363, 1391, 1403, 1453, 1456, 1460, 1466, 1469, 1476, 1487, 1496, 1534, 1632, 1645, 1654, 1687, 2979, 3026, 3028, 3034, 3053, 3104, 3108, 3108, 3118, 3119, 3120, 3127, 3161, 3166, 3167, 3172, 3187, 3195, 3208, 3829
Zero-point energy: 803 kJ/mol
Entropy at 298.15 K (vibrations below 60 cm^-1 counted as 60): 610.7 J/(mol K)
Rotational constants (GHz): 0.551, 0.274, 0.210